**Conformers (computed, gas phase, atoms numbered as in the SMILES, hydrogens last, ±0.1 kcal/mol)**

**C[C@H](CCN)O[C@H]1CC[C@@H](S(N)(=O)=O)N1C(F)(F)F**

conformer: shape | ΔE (kcal/mol)
1: C1-C2-C3-C4 -57°; C2-C3-C4-N5 -62°; C3-C4-N5-H28 -158°; C1-C2-O6-C7 -84°; C2-O6-C7-C8 100°; hydrogen bond N12-H···N5 1.96 Å | 0.00
2: C1-C2-C3-C4 169°; C2-C3-C4-N5 -68°; C3-C4-N5-H28 -66°; C1-C2-O6-C7 -107°; C2-O6-C7-C8 -69° | 0.36
3: C1-C2-C3-C4 90°; C2-C3-C4-N5 -63°; C3-C4-N5-H28 178°; C1-C2-O6-C7 -72°; C2-O6-C7-C8 -173° | 0.79
4: C1-C2-C3-C4 -56°; C2-C3-C4-N5 87°; C3-C4-N5-H28 168°; C1-C2-O6-C7 -70°; C2-O6-C7-C8 -178° | 2.54
5: C1-C2-C3-C4 -86°; C2-C3-C4-N5 52°; C3-C4-N5-H28 165°; C1-C2-O6-C7 -147°; C2-O6-C7-C8 147° | 3.66

**C[C@H](CCN)O[C@@H]1CC[C@H](S(N)(=O)=O)N1C(F)(F)F**

1: C1-C2-C3-C4 -54°; C2-C3-C4-N5 -58°; C3-C4-N5-H28 -45°; C1-C2-O6-C7 -74°; C2-O6-C7-C8 -154°; hydrogen bond N12-H···N5 2.05 Å | 0.00
2: C1-C2-C3-C4 161°; C2-C3-C4-N5 -73°; C3-C4-N5-H28 -170°; C1-C2-O6-C7 -105°; C2-O6-C7-C8 45°; hydrogen bond N5-H···O13 2.29 Å | 1.47
3: C1-C2-C3-C4 61°; C2-C3-C4-N5 60°; C3-C4-N5-H28 167°; C1-C2-O6-C7 -100°; C2-O6-C7-C8 -170°; hydrogen bond N12-H···O6 2.08 Å | 2.31
4: C1-C2-C3-C4 62°; C2-C3-C4-N5 175°; C3-C4-N5-H28 60°; C1-C2-O6-C7 -96°; C2-O6-C7-C8 -169° | 3.99
5: C1-C2-C3-C4 70°; C2-C3-C4-N5 64°; C3-C4-N5-H28 52°; C1-C2-O6-C7 53°; C2-O6-C7-C8 -168° | 5.31